Bonds broken and formed, calculated (gas phase, 298.15 K, bond dissociation enthalpies in kJ/mol, machine-learned potential, ±2 kJ/mol)

COCC1=NOCC1 + N (ammonia) → NC1=NOCC1 + COC (dimethyl ether): ΔH 21.1 kJ/mol
  broken: C-C in COCC1=NOCC1 425.7, N-H in N (ammonia) 448.6
  formed: C-N in NC1=NOCC1 451.2, C-H in COC (dimethyl ether) 402.0

NCC1=NOCC1 + ClCl (chlorine) → ClCC1=NOCC1 + NCl: ΔH -3.5 kJ/mol
  broken: C-N in NCC1=NOCC1 299.4, Cl-Cl in ClCl (chlorine) 242.0
  formed: C-Cl in ClCC1=NOCC1 288.5, N-Cl in NCl 256.4